Conformers of FC(F)(F)C[C@H]1C[C@H]2OCC[C@@H]2N1CNCCOc1cncs1, computed (isolated molecules, atoms numbered as in the SMILES, hydrogens last, ±0.1 kcal/mol)

conformer	shape	ΔE (kcal/mol)
1	F1-C2-C5-C6 -67°; C2-C5-C6-C7 67°; C12-N13-C14-N15 -170°; N13-C14-N15-C16 60°; C14-N15-C16-C17 48°	0.00
2	F1-C2-C5-C6 175°; C2-C5-C6-C7 68°; C12-N13-C14-N15 177°; N13-C14-N15-C16 158°; C14-N15-C16-C17 -96°	0.94
3	F1-C2-C5-C6 -57°; C2-C5-C6-C7 165°; C12-N13-C14-N15 75°; N13-C14-N15-C16 73°; C14-N15-C16-C17 177°	1.30
4	F1-C2-C5-C6 -176°; C2-C5-C6-C7 167°; C12-N13-C14-N15 79°; N13-C14-N15-C16 -179°; C14-N15-C16-C17 96°	1.64
5	F1-C2-C5-C6 64°; C2-C5-C6-C7 164°; C12-N13-C14-N15 -69°; N13-C14-N15-C16 -165°; C14-N15-C16-C17 86°	2.30